# Deprotonation enthalpy by substituent, computed (gas phase, 298.15 K, ±0.02 eV)

| substituent | molecule | product | deprotonation enthalpy (eV) |
| --- | --- | --- | --- |
| mercapto | NC(=O)Cc1cccc(S)c1 | NC(=O)[CH-]c1cccc(S)c1 | 15.277 |
| fluoro | NC(=O)Cc1cccc(F)c1 | NC(=O)[CH-]c1cccc(F)c1 | 15.367 |
| vinyl | C=Cc1cccc(CC(N)=O)c1 | C=Cc1cccc([CH-]C(N)=O)c1 | 15.388 |
| propynyl | CC#Cc1cccc(CC(N)=O)c1 | CC#Cc1cccc([CH-]C(N)=O)c1 | 15.389 |
| H | NC(=O)Cc1ccccc1 | NC(=O)[CH-]c1ccccc1 | 15.489 |